Computed conformers (isolated molecules, atoms numbered as in the SMILES, hydrogens last, ±0.4 kJ/mol):

**O=C[C@]12CCC[C@H](CCO)[C@H](C(=O)O)C[C@H]1CC[C@@H](O)C2**

conformer,shape,relative energy (kJ/mol)
1,O1-C2-C3-C4 -105°; C6-C7-C8-C9 172°; C7-C8-C9-O10 80°; C8-C9-O10-H34 62°; C7-C11-C12-O13 5°; C2 on C3 axial; C4 on C3 equatorial; C15 on C16 axial; O20 on C19 equatorial,0.00
2,O1-C2-C3-C4 -15°; C6-C7-C8-C9 166°; C7-C8-C9-O10 66°; C8-C9-O10-H34 35°; C7-C11-C12-O13 88°; C2 on C3 equatorial; C4 on C3 axial; C15 on C16 equatorial; O20 on C19 axial; hydrogen bond O10-H···O13 2.02 Å,0.13
3,O1-C2-C3-C4 -103°; C6-C7-C8-C9 56°; C7-C8-C9-O10 171°; C8-C9-O10-H34 65°; C7-C11-C12-O13 -4°; C2 on C3 axial; C4 on C3 equatorial; C15 on C16 axial; O20 on C19 equatorial,0.23
4,O1-C2-C3-C4 117°; C6-C7-C8-C9 71°; C7-C8-C9-O10 180°; C8-C9-O10-H34 59°; C7-C11-C12-O13 1°,12.03
5,O1-C2-C3-C4 117°; C6-C7-C8-C9 -180°; C7-C8-C9-O10 -51°; C8-C9-O10-H34 -64°; C7-C11-C12-O13 3°,12.66

**O=C[C@]12CCC[C@H](CCO)[C@@H](C(=O)O)C[C@H]1CC[C@@H](O)C2**

conformer,shape,relative energy (kJ/mol)
1,O1-C2-C3-C4 115°; C6-C7-C8-C9 -64°; C7-C8-C9-O10 176°; C8-C9-O10-H34 72°; C7-C11-C12-O13 -113°,0.00
2,O1-C2-C3-C4 -88°; C6-C7-C8-C9 -75°; C7-C8-C9-O10 57°; C8-C9-O10-H34 179°; C7-C11-C12-O13 -120°,0.69
3,O1-C2-C3-C4 116°; C6-C7-C8-C9 72°; C7-C8-C9-O10 -180°; C8-C9-O10-H34 61°; C7-C11-C12-O13 -125°,1.15
4,O1-C2-C3-C4 116°; C6-C7-C8-C9 -60°; C7-C8-C9-O10 -73°; C8-C9-O10-H34 -178°; C7-C11-C12-O13 -143°,5.04
5,O1-C2-C3-C4 116°; C6-C7-C8-C9 153°; C7-C8-C9-O10 140°; C8-C9-O10-H34 -64°; C7-C11-C12-O13 -91°; hydrogen bond O10-H···O13 2.18 Å,7.43